# Vibrations of C[C@@H](CCCc1ccccc1)C(N)=O, C12H17NO (calculated, gas phase, harmonic)

Harmonic vibrations (cm^-1): 27, 45, 54, 72, 102, 137, 198, 211, 234, 283, 318, 353, 361, 375, 414, 442, 488, 496, 570, 585, 624, 628, 711, 725, 752, 758, 807, 830, 865, 881, 915, 937, 966, 990, 999, 1007, 1019, 1049, 1063, 1073, 1089, 1113, 1140, 1154, 1172, 1191, 1200, 1230, 1232, 1270, 1300, 1326, 1352, 1354, 1372, 1383, 1397, 1413, 1428, 1485, 1487, 1495, 1500, 1504, 1511, 1533, 1630, 1632, 1652, 1767, 3032, 3037, 3042, 3047, 3054, 3072, 3082, 3089, 3122, 3134, 3164, 3170, 3185, 3194, 3207, 3580, 3716
Zero-point energy: 709.4 kJ/mol
Entropy at 298.15 K (vibrations below 60 cm^-1 counted as 60): 492.8 J/(mol K)
Rotational constants (GHz): 1.083, 0.456, 0.372